Enthalpies of homolysis of C[Si](C)(C)c1cccc(F)c1 (calculated, isolated molecules, 298.15 K, machine-learned potential, ±2 kJ/mol)

{"bond": "C-F", "radicals_formed": "C[Si](C)(C)c1c[c]ccc1 + [F] (fluorine atom)", "enthalpy_of_homolysis_kj_per_mol": 528.7}
{"bond": "C-H", "radicals_formed": "C[Si](C)(C)c1cc[c]c(F)c1 + [H] (hydrogen atom)", "enthalpy_of_homolysis_kj_per_mol": 481.3}
{"bond": "C-H", "radicals_formed": "C[Si](C)(C)c1[c]c(F)ccc1 + [H] (hydrogen atom)", "enthalpy_of_homolysis_kj_per_mol": 473.5}
{"bond": "C-H", "radicals_formed": "C[Si](C)(C)c1c[c]cc(F)c1 + [H] (hydrogen atom)", "enthalpy_of_homolysis_kj_per_mol": 470.3}
{"bond": "C-H", "radicals_formed": "C[Si](C)(C)c1[c]ccc(F)c1 + [H] (hydrogen atom)", "enthalpy_of_homolysis_kj_per_mol": 467.5}
{"bond": "C-Si", "radicals_formed": "C[Si](C)C + Fc1c[c]ccc1", "enthalpy_of_homolysis_kj_per_mol": 432.9}
{"bond": "C-H", "radicals_formed": "[CH2][Si](C)(C)c1cccc(F)c1 + [H] (hydrogen atom)", "enthalpy_of_homolysis_kj_per_mol": 424.3}
{"bond": "C-Si", "radicals_formed": "[CH3] (methyl radical) + C[Si](C)c1cccc(F)c1", "enthalpy_of_homolysis_kj_per_mol": 392.6}